Cup cut from silicon carbide, C32H66Si27, heated, 1.5 ps at each temperature, computed:

temperature (K)  bonds left from before heating  pieces  outcome
300              100%                            1       holds its shape
700              100%                            1       holds its shape
1100             100%                            1       holds its shape
1600             100%                            1       holds its shape
2200             99%                             1       holds its shape


Fish cut from gallium nitride, Ga13N13, heated, 1.5 ps at each temperature:

temperature (K),bonds left from before heating,pieces,outcome
300,100%,1,bends but holds
700,100%,1,bends but holds
1100,100%,1,bends but holds
1600,97%,1,bends but holds
2200,89%,1,bends but holds


Stick-man cut from calcium oxide, Ca25O25, heated, 1.5 ps at each temperature:

| temperature (K) | bonds left from before heating | pieces | outcome |
| --- | --- | --- | --- |
| 300 | 98% | 1 | bends but holds |
| 700 | 95% | 1 | bends but holds |
| 1100 | 87% | 1 | bends but holds |
| 1600 | 79% | 1 | rearranges |
| 2200 | 75% | 1 | rearranges |